Deprotonation enthalpy by substituent (calculated, isolated molecules, 298.15 K, machine-learned potential, ±0.5 kcal/mol)

substituent: molecule; product; deprotonation enthalpy (kcal/mol)
acetoxy: C#Cc1cc(OC(C)=O)[nH]n1; C#Cc1cc(OC(C)=O)[n-]n1; 335.6
methoxycarbonyl: C#Cc1cc(C(=O)OC)[nH]n1; C#Cc1cc(C(=O)OC)[n-]n1; 337.6
hydroxy: C#Cc1cc(O)[nH]n1; C#Cc1cc(O)[n-]n1; 340.0
methoxy: C#Cc1cc(OC)[nH]n1; C#Cc1cc(OC)[n-]n1; 342.8
tert-butyl: C#Cc1cc(C(C)(C)C)[nH]n1; C#Cc1cc(C(C)(C)C)[n-]n1; 344.2